Distorted molecules: computed positions (Å) and forces (eV/Å, ±0.009); atoms in the order of the SMILES, hydrogens last

CC(=O)CC(=O)C(=O)B(O)O

Energy above the relaxed shape: 6.55 eV

C1: at (-0.02, -2.30, -2.10); force (4.70, 1.47, 7.90)
C2: at (0.05, -0.92, -1.49); force (-4.15, 0.39, -1.85)
O3: at (-0.89, -0.12, -1.71); force (1.96, -0.76, 0.65)
C4: at (1.18, -0.61, -0.65); force (0.07, 0.99, 3.50)
C5: at (0.85, 0.83, 0.14); force (-14.55, -26.92, 3.29)
O6: at (1.32, 1.72, 0.01); force (13.28, 24.57, -3.62)
C7: at (-0.41, 0.57, 1.24); force (7.29, 20.08, -7.94)
O8: at (-0.62, -0.36, 1.67); force (-4.71, -19.70, 7.80)
B9: at (-0.79, 1.99, 1.95); force (-3.99, -7.80, 0.64)
O10: at (-1.89, 1.74, 2.68); force (-0.63, 2.21, 1.40)
O11: at (-0.43, 3.11, 1.60); force (-3.61, 6.64, 4.18)
H12: at (-0.16, -3.04, -1.30); force (-0.06, 0.29, -0.14)
H13: at (0.98, -2.39, -2.35); force (2.17, -1.01, -1.21)
H14: at (-0.61, -2.46, -2.79); force (-5.64, -0.97, -6.44)
H15: at (1.39, -1.45, 0.08); force (-0.21, 0.90, -0.76)
H16: at (2.05, -0.31, -1.10); force (1.80, -0.05, -1.58)
H17: at (-2.12, 0.85, 2.86); force (0.11, -0.99, -0.03)
H18: at (0.18, 3.16, 1.01); force (6.17, 0.68, -5.79)

N#Cc1ccc(/C=C/C=N\C=O)cc1

Energy above the relaxed shape: 7.10 eV

N1: at (4.94, -3.08, 0.57); force (3.66, -1.86, 1.27)
C2: at (3.97, -2.60, 0.26); force (-2.41, 0.98, -1.63)
C3: at (2.80, -1.98, -0.12); force (-3.78, 5.03, 4.18)
C4: at (2.22, -0.91, 1.01); force (2.00, -3.58, -2.87)
C5: at (1.07, -0.26, 0.76); force (1.18, -0.85, 0.83)
C6: at (0.52, -0.55, -0.44); force (-7.52, 2.96, -5.83)
C7: at (-0.87, 0.48, -1.05); force (2.95, 1.44, 13.04)
C8: at (-1.64, 1.26, 0.13); force (1.20, -3.01, -10.38)
C9: at (-2.86, 1.80, -0.49); force (2.67, -2.77, 0.70)
N10: at (-3.75, 2.37, 0.15); force (-1.05, 3.19, 3.37)
C11: at (-3.27, 2.81, 1.51); force (1.49, 2.58, -2.55)
O12: at (-2.38, 3.64, 1.78); force (-2.09, -2.19, -1.00)
C13: at (0.78, -1.50, -1.48); force (-1.13, 3.33, 0.66)
C14: at (1.96, -2.04, -1.21); force (6.02, -6.02, -4.06)
H15: at (2.59, -0.67, 1.97); force (1.43, -0.60, 0.67)
H16: at (0.77, 0.31, 1.63); force (-0.94, 0.69, -0.87)
H17: at (-1.22, 0.18, -1.92); force (-2.17, -0.96, -4.49)
H18: at (-1.43, 1.46, 1.09); force (1.51, 0.23, 2.75)
H19: at (-3.07, 1.32, -1.41); force (-0.49, 0.25, -1.39)
H20: at (-3.91, 2.40, 2.20); force (-1.31, -0.94, 2.11)
H21: at (0.39, -1.55, -2.57); force (0.19, 0.28, 2.52)
H22: at (2.46, -2.76, -2.18); force (-1.42, 1.82, 2.95)